Calculated tautomers (isolated molecules, 298.15 K, from a machine-learned potential, ±2 kJ/mol):

| tautomer A | tautomer B | ΔH (A to B) (kJ/mol) | ΔG (A to B) (kJ/mol) | B at equilibrium (%) |
| --- | --- | --- | --- | --- |
| CC(=O)NC(N)C(=O)OC=CO | CC(=O)NC(N)C(=O)OCC=O | -35 | -36 | >99 |
| C=C(O)N=C(N)C(O)OC=CO | CC(=O)NC(N)C(=O)OCC=O | -159 | -162 | >99 |
| CC(O)=NC(=N)C(O)OCC=O | CC(=O)NC(N)C(=O)OCC=O | -77 | -83 | >99 |
| CC(O)=NC(N)=C(O)OC=CO | CC(=O)NC(N)C(=O)OCC=O | -145 | -148 | >99 |
| C=C(O)NC(N)C(=O)OCCc1ccccc1 | CC(=O)NC(N)C(=O)OCCc1ccccc1 | -98 | -103 | >99 |
| CC(=O)NC(=N)C(O)OCCc1ccccc1 | CC(=O)NC(N)C(=O)OCCc1ccccc1 | -43 | -44 | >99 |
| C=C(O)NC(=N)C(O)OCCc1ccccc1 | CC(=O)NC(N)C(=O)OCCc1ccccc1 | -138 | -142 | >99 |
| CC(=O)N=C(N)C(O)OCCc1ccccc1 | CC(=O)NC(N)C(=O)OCCc1ccccc1 | -42 | -45 | >99 |
| CC(=O)N=C(N)C(O)OCF | CC(=O)NC(N)C(=O)OCF | -32 | -36 | >99 |
| CC(O)=NC(=N)C(O)OCF | CC(=O)NC(N)C(=O)OCF | -69 | -74 | >99 |
| CC(=O)NC(=N)C(O)OCF | CC(=O)NC(N)C(=O)OCF | -37 | -40 | >99 |
| C=C(O)NC(N)C(=O)OCF | CC(=O)NC(N)C(=O)OCF | -102 | -107 | >99 |
| CC(=O)NC(N)=C(O)OCO | CC(=O)NC(N)C(=O)OCO | -91 | -92 | >99 |
| CC(=O)N=C(N)C(O)OCO | CC(=O)NC(N)C(=O)OCO | -47 | -51 | >99 |
| C=C(O)NC(=N)C(O)OCO | CC(=O)NC(N)C(=O)OCO | -147 | -152 | >99 |
| C=C(O)NC(N)C(=O)OCO | CC(=O)NC(N)C(=O)OCO | -113 | -116 | >99 |
| C=C(O)NC(N)C(=O)OCOC(=C)O | CC(=O)NC(N)C(=O)OCOC(C)=O | -214 | -221 | >99 |
| C=C(O)OCOC(=O)C(N)N=C(C)O | CC(=O)NC(N)C(=O)OCOC(C)=O | -161 | -165 | >99 |
| C=C(O)OCOC(O)=C(N)NC(C)=O | CC(=O)NC(N)C(=O)OCOC(C)=O | -199 | -199 | >99 |
| CC(=O)NC(N)=C(O)OCOC(C)=O | CC(=O)NC(N)C(=O)OCOC(C)=O | -86 | -83 | >99 |
| C=C(O)NC(N)C(=O)OCS | CC(=O)NC(N)C(=O)OCS | -108 | -112 | >99 |
| CC(O)=NC(N)C(=O)OCS | CC(=O)NC(N)C(=O)OCS | -53 | -55 | >99 |
| C=C(O)NC(=N)C(O)OCS | CC(=O)NC(N)C(=O)OCS | -143 | -148 | >99 |
| CC(=O)NC(=N)C(O)OCS | CC(=O)NC(N)C(=O)OCS | -49 | -51 | >99 |
| CC(O)=NC(N)=C(O)OC[N+](=O)[O-] | CC(=O)NC(N)C(=O)OC[N+](=O)[O-] | -107 | -112 | >99 |
| CC(O)=NC(N)C(=O)OC=[N+]([O-])O | CC(=O)NC(N)C(=O)OC[N+](=O)[O-] | -114 | -117 | >99 |
| CC(O)=NC(=N)C(O)OC=[N+]([O-])O | CC(=O)NC(N)C(=O)OC[N+](=O)[O-] | -126 | -133 | >99 |
| CC(O)=NC(N)=C(O)OC=[N+]([O-])O | CC(=O)NC(N)C(=O)OC[N+](=O)[O-] | -172 | -177 | >99 |
| C=C(N)C(O)OCN=C(C)O | CC(=O)NCOC(=O)C(C)N | -152 | -156 | >99 |
| C=C(N)C(O)OCNC(C)=O | CC(=O)NCOC(=O)C(C)N | -96 | -98 | >99 |
| CC(=N)C(O)OCN=C(C)O | CC(=O)NCOC(=O)C(C)N | -140 | -142 | >99 |
| CC(O)=NCOC(=O)C(C)N | CC(=O)NCOC(=O)C(C)N | -58 | -63 | >99 |